Computed tautomeric equilibria (isolated molecules, 298.15 K, ±0.5 kcal/mol)

tautomer A: tautomer B; ΔH (A to B) (kcal/mol); ΔG (A to B) (kcal/mol)
- COC(=O)C1CCCCC1C(C)=O: C=C(O)C1CCCCC1=C(O)OC; 41.5; 42.0
- COC(=O)C1CCCCC1C(C)=O: COC(O)=C1CCCCC1=C(C)O; 34.4; 34.5
- COC(=O)C1CCCCC1C(C)=O: COC(=O)C1CCCCC1=C(C)O; 12.9; 13.6
- COC(=O)C1CCCCC1C(C)=O: C=C(O)C1CCCCC1C(=O)OC; 13.3; 14.0
- CN(C)COC(=O)CCO: CN(C)COC(O)=CCO; 26.9; 26.9
- CC(=O)C1(Br)CCC(C#N)C1: C=C(O)C1(Br)CCC(C#N)C1; 11.0; 11.9
- CC(=O)OCCC(F)F: C=C(O)OCCC(F)F; 27.4; 28.4
- CSC1CCC(NC(C)=O)CC1: CSC1CCC(N=C(C)O)CC1; 12.6; 13.0
- CSC1CCC(NC(C)=O)CC1: C=C(O)NC1CCC(SC)CC1; 24.7; 25.7
- CC(=O)NN1CCOC(C(N)=O)C1: C=C(O)NN1CCOC(C(=N)O)C1; 36.6; 37.7
- CC(=O)NN1CCOC(C(N)=O)C1: CC(O)=NN1CCOC(C(N)=O)C1; 3.8; 4.6
- CC(=O)NN1CCOC(C(N)=O)C1: CC(=O)NN1CCOC(=C(N)O)C1; 25.3; 25.4
- CC(=O)NN1CCOC(C(N)=O)C1: CC(O)=NN1CCOC(=C(N)O)C1; 28.9; 29.5
- CCC(=O)Nc1cccc(S(C)(=O)=O)c1: CC=C(O)Nc1cccc(S(C)(=O)=O)c1; 24.0; 23.8
- CCC(=O)Nc1cccc(S(C)(=O)=O)c1: CCC(O)=Nc1cccc(S(C)(=O)=O)c1; 10.4; 10.8
- CN(C[N+](=O)[O-])C(=O)CC(F)(F)F: CN(C=[N+]([O-])O)C(=O)CC(F)(F)F; 14.4; 14.1
- CN(C[N+](=O)[O-])C(=O)CC(F)(F)F: CN(C=[N+]([O-])O)C(O)=CC(F)(F)F; 31.5; 31.6
- CN(C[N+](=O)[O-])C(=O)CC(F)(F)F: CN(C[N+](=O)[O-])C(O)=CC(F)(F)F; 17.5; 17.8
- COCC(=O)c1cccc(Br)c1: COC=C(O)c1cccc(Br)c1; 5.7; 5.3
- CC(=O)NCC(=O)F: C=C(O)NCC(=O)F; 24.6; 25.5
- CC(=O)NCC(=O)F: CC(=O)NC=C(O)F; 17.5; 19.1
- CC(=O)NCC(=O)F: CC(O)=NCC(=O)F; 14.6; 15.5
- CC(=O)NCC(=O)F: CC(O)=NC=C(O)F; 29.3; 30.2
- CP(C)NC(=O)NF: CP(C)NC(O)=NF; 6.9; 6.8
- CP(C)NC(=O)NF: CP(C)N=C(O)NF; 17.5; 17.4
- CC(=O)Oc1c[nH]c(Br)n1: CC(=O)Oc1cnc(Br)[nH]1; 2.7; 2.5
- CC(=O)Oc1c[nH]c(Br)n1: C=C(O)Oc1cnc(Br)[nH]1; 30.4; 30.7
- CC(=O)Oc1c[nH]c(Br)n1: C=C(O)Oc1c[nH]c(Br)n1; 25.0; 25.7